# Calculated electron affinities of radicals (isolated molecules, 298.15 K, ±3 kJ/mol)

radical: anion | electron affinity (kJ/mol)
- COC(C=N[O])[Si](C)(CN)c1ncsc1O: COC(C=N[O-])[Si](C)(CN)c1ncsc1O | 222
- COC(C=NO)[Si](C)(CN)c1ncsc1[O]: COC(C=NO)[Si](C)(CN)c1ncsc1[O-] | 271
- COC(CC1CCCO1)Oc1cc([N]N)c2cccc(SC)c2c1: COC(CC1CCCO1)Oc1cc([N-]N)c2cccc(SC)c2c1 | 168
- COC(CC1CCCO1)Oc1cc(N[NH])c2cccc(SC)c2c1: COC(CC1CCCO1)Oc1cc(N[NH-])c2cccc(SC)c2c1 | 106
- COC(C[NH])C(OC(=O)c1nnnn1C(N)=O)C(C)N: COC(C[NH-])C(OC(=O)c1nnnn1C(N)=O)C(C)N | 159
- COC(CN)C(OC(=O)c1nnnn1C([NH])=O)C(C)N: COC(CN)C(OC(=O)c1nnnn1C([NH-])=O)C(C)N | 421
- COC(CN)C(OC(=O)c1nnnn1C(N)=O)C(C)[NH]: COC(CN)C(OC(=O)c1nnnn1C(N)=O)C(C)[NH-] | 157